## Calculated conformers (isolated molecules, atoms numbered as in the SMILES, hydrogens last, ±0.004 eV)

### C(=N\[C@H]1C[C@H]2CNCC[C@H]21)/NNc1nnns1

conformer	shape	energy above the lowest (eV)
1	C1-N2-C3-C4 135°; N2-C1-N11-N12 11°; C1-N11-N12-C13 -84°; N11-N12-C13-N14 159°	0.000
2	C1-N2-C3-C4 17°; N2-C1-N11-N12 19°; C1-N11-N12-C13 60°; N11-N12-C13-N14 27°	0.014
3	C1-N2-C3-C4 137°; N2-C1-N11-N12 11°; C1-N11-N12-C13 -83°; N11-N12-C13-N14 158°	0.024
4	C1-N2-C3-C4 121°; N2-C1-N11-N12 -149°; C1-N11-N12-C13 -137°; N11-N12-C13-N14 -164°	0.117
5	C1-N2-C3-C4 125°; N2-C1-N11-N12 148°; C1-N11-N12-C13 136°; N11-N12-C13-N14 162°	0.146

### C(=N/[C@H]1CC[C@@H]2CC[C@H]21)/c1ccc2c(c1)CCCCC2

conformer	shape	energy above the lowest (eV)
1	C1-N2-C3-C4 147°; N2-C1-C10-C11 -141°	0.000
2	C1-N2-C3-C4 149°; N2-C1-C10-C11 -145°	0.000
3	C1-N2-C3-C4 104°; N2-C1-C10-C11 141°	0.007
4	C1-N2-C3-C4 164°; N2-C1-C10-C11 -67°	0.106

### C(=N/[C@H]1CC[C@H]2CC[C@H]2C1)/c1ccc2ncccc2c1

conformer	shape	energy above the lowest (eV)
1	C1-N2-C3-C4 134°; N2-C1-C11-C12 -140°	0.000
2	C1-N2-C3-C4 131°; N2-C1-C11-C12 45°	0.007
3	C1-N2-C3-C4 111°; N2-C1-C11-C12 -44°	0.008
4	C1-N2-C3-C4 115°; N2-C1-C11-C12 -50°	0.010

### C(=N/[C@H]1CC[C@@H]2CC[C@H]2C1)/c1ccc2ncccc2c1

conformer	shape	energy above the lowest (eV)
1	C1-N2-C3-C4 128°; N2-C1-C11-C12 -137°; N2 on C3 equatorial; C7 on C6 equatorial; C8 on C9 equatorial	0.000
2	C1-N2-C3-C4 109°; N2-C1-C11-C12 138°; N2 on C3 equatorial; C7 on C6 equatorial; C8 on C9 equatorial	0.005
3	C1-N2-C3-C4 123°; N2-C1-C11-C12 49°; N2 on C3 equatorial; C7 on C6 equatorial; C8 on C9 equatorial	0.007
4	C1-N2-C3-C4 117°; N2-C1-C11-C12 -51°; N2 on C3 equatorial; C7 on C6 equatorial; C8 on C9 equatorial	0.011